**Bonds broken and formed, calculated (gas phase, 298.15 K, bond dissociation enthalpies in kJ/mol, ±2 kJ/mol)**

O=C(O)CCN=C=S + C (methane) -> CCC(=O)O (propionic acid) + CN=C=S
Broken: C-C in O=C(O)CCN=C=S 319, C-H in C (methane) 438
Formed: C-C in CCC(=O)O (propionic acid) 363, C-H in CN=C=S 382
ΔH = 757 - 745 = 12 kJ/mol